## Calculated vibrations of OB(O)[C@@H]1CNCOC1, C4H10BNO3 (gas phase, harmonic)

Frequencies (harmonic, cm-1): 74, 129, 170, 277, 291, 331, 424, 454, 465, 577, 588, 680, 690, 770, 802, 830, 892, 915, 944, 970, 994, 1032, 1082, 1088, 1126, 1140, 1186, 1237, 1249, 1277, 1320, 1355, 1369, 1385, 1412, 1424, 1454, 1496, 1504, 1509, 1520, 2992, 3021, 3026, 3054, 3102, 3103, 3139, 3528, 3703, 3851
Zero-point energy: 101.4 kcal/mol
Entropy at 298.15 K (vibrations below 60 cm^-1 counted as 60): 371.9 J/(mol K)
Rotational constants (GHz): 2.682, 1.322, 1.200